## Computed isomers (isolated molecules, 298.15 K, from a machine-learned potential, ±0.3 kcal/mol)

### C12H24ClN5O

| isomer | enthalpy above the lowest of these (kcal/mol) |
| --- | --- |
| C[C@@H]1CC[C@H](C(C)(C)[C@@](Cl)(NN)NO)CCN1C#N | 4.9 |
| C[C@@H]1CC[C@@H](C(C)(C)[C@@](Cl)(NN)NO)CCN1C#N | 1.9 |
| C[C@@H]1CC[C@@H](C(C)(C)[C@](Cl)(NN)NO)CCN1C#N | 0.0 |
| C[C@@H]1CC[C@H](C(C)(C)[C@](Cl)(NN)NO)CCN1C#N | 3.0 |

### C11H17N5O2S

| isomer | enthalpy above the lowest of these (kcal/mol) |
| --- | --- |
| CO[C@@]12CCN[C@@H](C(=O)c3ncn[nH]3)[C@@H]1CNCS2 | 5.1 |
| CO[C@@]12CCN[C@H](C(=O)c3ncn[nH]3)[C@H]1CNCS2 | 0.0 |
| CO[C@@]12CCN[C@H](C(=O)c3ncn[nH]3)[C@@H]1CNCS2 | 2.5 |
| CO[C@@]12CCN[C@@H](C(=O)c3ncn[nH]3)[C@H]1CNCS2 | 6.1 |

### C8H7ClO3

| isomer | enthalpy above the lowest of these (kcal/mol) |
| --- | --- |
| O=C(Cl)/C=C\[C@@H](O)c1ccco1 | 1.9 |
| O=C(Cl)/C=C/[C@@H](O)c1ccco1 | 0.0 |

### C12H24BrN2P

| isomer | enthalpy above the lowest of these (kcal/mol) |
| --- | --- |
| C=C([C@@H]1C[C@@H](N(C)C)[C@@H](Br)C[C@H]1N)P(C)C | 5.2 |
| C=C([C@@H]1C[C@@H](N(C)C)[C@H](Br)C[C@@H]1N)P(C)C | 2.7 |
| C=C([C@@H]1C[C@H](N(C)C)[C@@H](Br)C[C@@H]1N)P(C)C | 0.0 |
| C=C([C@@H]1C[C@@H](N(C)C)[C@@H](Br)C[C@@H]1N)P(C)C | 3.0 |